## Calculated reaction enthalpies from bond strengths (isolated molecules, 298.15 K, bond dissociation enthalpies in kJ/mol, from a machine-learned potential, ±1.9 kJ/mol)

O=C=CCCl + N -> NCCl + C=C=O
Broken: C-C in O=C=CCCl 377.5, N-H in N 448.6
Formed: C-N in NCCl 372.5, C-H in C=C=O 443.3
ΔH = 826.1 - 815.8 = 10.3 kJ/mol

CSC(C)(C)CO + CCl -> COCC(C)(C)SC + Cl
Broken: O-H in CSC(C)(C)CO 444.9, C-Cl in CCl 349.7
Formed: O-C in COCC(C)(C)SC 347.1, H-Cl in Cl 431.1
ΔH = 794.6 - 778.2 = 16.4 kJ/mol